Calculated positions (bohr), a molecule relaxed and distorted. Atoms in the order of the SMILES, hydrogens last

## CO[C@@](C)(O)C(=O)O

Relaxed:
atom x y z
C1 1.616 2.157 -2.739
O2 -0.609 1.845 -1.283
C3 -0.854 -0.530 -0.133
C4 -3.365 -0.511 1.223
O5 -0.797 -2.492 -1.887
C6 1.370 -0.932 1.697
O7 2.928 -2.572 1.428
O8 1.420 0.753 3.571
H9 1.730 0.746 -4.232
H10 3.312 2.050 -1.562
H11 1.501 4.029 -3.567
H12 -3.464 1.070 2.527
H13 -4.838 -0.328 -0.198
H14 -3.630 -2.279 2.239
H15 0.783 -3.377 -1.666
H16 2.892 0.373 4.584

0.0344 hartree higher:
atom x y z
C1 1.527 2.266 -2.816
O2 -0.587 1.843 -1.272
C3 -0.847 -0.489 -0.061
C4 -3.382 -0.469 1.147
O5 -0.789 -2.500 -1.833
C6 1.419 -1.138 1.703
O7 2.959 -2.682 1.357
O8 1.375 0.925 3.618
H9 1.749 0.787 -4.120
H10 3.277 2.176 -1.681
H11 1.545 4.100 -3.536
H12 -3.436 1.004 2.487
H13 -4.912 -0.291 -0.118
H14 -3.533 -2.283 2.188
H15 0.834 -3.400 -1.622
H16 2.869 0.293 4.546